Conformers (computed, gas phase, atoms numbered as in the SMILES, hydrogens last, from a machine-learned potential, ±0.4 kJ/mol)

CC(=O)NCNS(=O)(=O)c1cccc([N+](=O)[O-])c1

| conformer | shape | energy above the lowest (kJ/mol) |
| --- | --- | --- |
| 1 | C1-C2-N4-C5 176°; C2-N4-C5-N6 -58°; N4-C5-N6-S7 -77°; C5-N6-S7-O8 180°; N6-S7-C10-C11 -116° | 0.0 |
| 2 | C1-C2-N4-C5 174°; C2-N4-C5-N6 -66°; N4-C5-N6-S7 -72°; C5-N6-S7-O8 14°; N6-S7-C10-C11 -84° | 0.8 |
| 3 | C1-C2-N4-C5 174°; C2-N4-C5-N6 -65°; N4-C5-N6-S7 -73°; C5-N6-S7-O8 153°; N6-S7-C10-C11 -78° | 0.9 |
| 4 | C1-C2-N4-C5 173°; C2-N4-C5-N6 -66°; N4-C5-N6-S7 -73°; C5-N6-S7-O8 150°; N6-S7-C10-C11 107° | 2.6 |
| 5 | C1-C2-N4-C5 -177°; C2-N4-C5-N6 64°; N4-C5-N6-S7 153°; C5-N6-S7-O8 -180°; N6-S7-C10-C11 88° | 7.6 |

CC(=O)NCNS(=O)(=O)c1ccccc1

| conformer | shape | energy above the lowest (kJ/mol) |
| --- | --- | --- |
| 1 | C1-C2-N4-C5 174°; C2-N4-C5-N6 -68°; N4-C5-N6-S7 -72°; C5-N6-S7-O8 156°; N6-S7-C10-C11 -75° | 0.0 |
| 2 | C1-C2-N4-C5 167°; C2-N4-C5-N6 -61°; N4-C5-N6-S7 -60°; C5-N6-S7-O8 104°; N6-S7-C10-C11 76° | 1.4 |
| 3 | C1-C2-N4-C5 -175°; C2-N4-C5-N6 65°; N4-C5-N6-S7 154°; C5-N6-S7-O8 -49°; N6-S7-C10-C11 -94° | 6.9 |
| 4 | C1-C2-N4-C5 177°; C2-N4-C5-N6 -65°; N4-C5-N6-S7 -153°; C5-N6-S7-O8 -161°; N6-S7-C10-C11 -111° | 14.6 |
| 5 | C1-C2-N4-C5 -173°; C2-N4-C5-N6 64°; N4-C5-N6-S7 153°; C5-N6-S7-O8 161°; N6-S7-C10-C11 -70° | 14.6 |

CC(=O)Nc1cccc(S(=O)(=O)NCBr)c1

| conformer | shape | energy above the lowest (kJ/mol) |
| --- | --- | --- |
| 1 | C1-C2-N4-C5 174°; C2-N4-C5-C6 -167°; C8-C9-S10-O11 -26°; C9-S10-N13-C14 69°; S10-N13-C14-Br15 -91° | 0.0 |
| 2 | C1-C2-N4-C5 175°; C2-N4-C5-C6 -152°; C8-C9-S10-O11 -9°; C9-S10-N13-C14 68°; S10-N13-C14-Br15 153° | 11.9 |
| 3 | C1-C2-N4-C5 -177°; C2-N4-C5-C6 -6°; C8-C9-S10-O11 -30°; C9-S10-N13-C14 64°; S10-N13-C14-Br15 152° | 12.4 |
| 4 | C1-C2-N4-C5 176°; C2-N4-C5-C6 -1°; C8-C9-S10-O11 -163°; C9-S10-N13-C14 -67°; S10-N13-C14-Br15 -154° | 12.4 |

CC(=O)Nc1cccc(S(=O)(=O)NCC(=O)O)c1

| conformer | shape | energy above the lowest (kJ/mol) |
| --- | --- | --- |
| 1 | C1-C2-N4-C5 -177°; C2-N4-C5-C6 -2°; C8-C9-S10-O11 21°; C9-S10-N13-C14 59°; S10-N13-C14-C15 -95° | 0.0 |
| 2 | C1-C2-N4-C5 178°; C2-N4-C5-C6 170°; C8-C9-S10-O11 7°; C9-S10-N13-C14 64°; S10-N13-C14-C15 -159° | 7.5 |
| 3 | C1-C2-N4-C5 176°; C2-N4-C5-C6 7°; C8-C9-S10-O11 150°; C9-S10-N13-C14 86°; S10-N13-C14-C15 153° | 7.5 |
| 4 | C1-C2-N4-C5 -177°; C2-N4-C5-C6 -8°; C8-C9-S10-O11 -176°; C9-S10-N13-C14 85°; S10-N13-C14-C15 156° | 7.9 |
| 5 | C1-C2-N4-C5 178°; C2-N4-C5-C6 2°; C8-C9-S10-O11 42°; C9-S10-N13-C14 -86°; S10-N13-C14-C15 -85° | 9.4 |

CC(=O)Nc1cccc(S(=O)(=O)NCCN)c1

| conformer | shape | energy above the lowest (kJ/mol) |
| --- | --- | --- |
| 1 | C1-C2-N4-C5 174°; C2-N4-C5-C6 -142°; C8-C9-S10-O11 29°; C9-S10-N13-C14 -57°; S10-N13-C14-C15 169°; hydrogen bond N16-H···O3 2.13 Å | 0.0 |
| 2 | C1-C2-N4-C5 177°; C2-N4-C5-C6 -145°; C8-C9-S10-O11 -14°; C9-S10-N13-C14 67°; S10-N13-C14-C15 180° | 6.7 |
| 3 | C1-C2-N4-C5 177°; C2-N4-C5-C6 6°; C8-C9-S10-O11 178°; C9-S10-N13-C14 -82°; S10-N13-C14-C15 -176° | 10.6 |
| 4 | C1-C2-N4-C5 -177°; C2-N4-C5-C6 -5°; C8-C9-S10-O11 -18°; C9-S10-N13-C14 -84°; S10-N13-C14-C15 -175° | 10.6 |
| 5 | C1-C2-N4-C5 174°; C2-N4-C5-C6 -150°; C8-C9-S10-O11 -149°; C9-S10-N13-C14 86°; S10-N13-C14-C15 176° | 12.6 |

CC(=O)Nc1cccc(S(=O)(=O)NCCO)c1

| conformer | shape | energy above the lowest (kJ/mol) |
| --- | --- | --- |
| 1 | C1-C2-N4-C5 176°; C2-N4-C5-C6 -143°; C8-C9-S10-O11 -119°; C9-S10-N13-C14 -80°; S10-N13-C14-C15 135°; hydrogen bond O16-H···O3 1.99 Å | 0.0 |
| 2 | C1-C2-N4-C5 177°; C2-N4-C5-C6 6°; C8-C9-S10-O11 19°; C9-S10-N13-C14 63°; S10-N13-C14-C15 -97° | 3.1 |
| 3 | C1-C2-N4-C5 -177°; C2-N4-C5-C6 -6°; C8-C9-S10-O11 -161°; C9-S10-N13-C14 -62°; S10-N13-C14-C15 -157° | 5.1 |
| 4 | C1-C2-N4-C5 180°; C2-N4-C5-C6 -157°; C8-C9-S10-O11 -5°; C9-S10-N13-C14 -59°; S10-N13-C14-C15 -156° | 5.5 |
| 5 | C1-C2-N4-C5 179°; C2-N4-C5-C6 0°; C8-C9-S10-O11 19°; C9-S10-N13-C14 76°; S10-N13-C14-C15 83°; hydrogen bond O16-H···O11 1.91 Å | 6.3 |